## Reaction enthalpies from bond strengths (computed, gas phase, 298.15 K, bond dissociation enthalpies in kJ/mol, from a machine-learned potential, ±3 kJ/mol)

CC(C)(C)C1CC(C(C)(C)C)C(=O)O1 + water (O) → CC(C)(C)C1CC(O)OC1=O + isobutane (CC(C)C); broken C-C in CC(C)(C)C1CC(C(C)(C)C)C(=O)O1 364.1, O-H in water (O) 496.4; formed C-O in CC(C)(C)C1CC(O)OC1=O 422.2, C-H in isobutane (CC(C)C) 404.9; ΔH 860.5 - 827.1 = 33.4 kJ/mol